Molecules in contact, computed (gas phase, best geometry found, against the relaxed molecules far apart, machine-learned potential, ±0.4 kJ/mol)

| pair | binding energy (kJ/mol) |
| --- | --- |
| C[S@@](=O)[C@@H](O)S with Oc1ccccc1 | 43 |
| S[C@@H]1CCN1 with N#Cc1ccccc1 | 13 |
| C=C[C@@H](O)Cl with Oc1ccccc1 | 39 |

25
C[S@@](=O)[C@@H](O)S and Oc1ccccc1, binding energy 43 kJ/mol
C 2.895 1.793 1.535
S 1.708 2.184 0.256
O 1.948 1.168 -0.818
C 0.209 1.561 1.145
O 0.340 0.233 1.511
S -0.034 2.628 2.576
H 2.752 0.754 1.824
H 3.874 1.944 1.089
H 2.757 2.465 2.380
H -0.593 1.723 0.422
H 0.221 -0.318 0.722
H -1.365 2.503 2.601
O -0.431 0.774 -2.085
C -0.821 -0.431 -1.604
C 0.096 -1.415 -1.226
C -0.365 -2.629 -0.719
C -1.727 -2.874 -0.596
C -2.633 -1.892 -0.989
C -2.189 -0.675 -1.487
H 0.512 0.908 -1.871
H 1.155 -1.225 -1.338
H 0.351 -3.384 -0.427
H -2.079 -3.817 -0.204
H -3.695 -2.074 -0.903
H -2.884 0.095 -1.792

25
S[C@@H]1CCN1 and N#Cc1ccccc1, binding energy 13 kJ/mol
S -1.035 -0.378 1.580
C -0.073 -1.236 2.894
C 0.988 -0.338 3.557
C 1.971 -0.947 2.538
N 1.003 -2.046 2.334
H -1.863 0.278 2.403
H -0.777 -1.770 3.527
H 1.199 -0.661 4.574
H 0.817 0.732 3.523
H 2.942 -1.269 2.907
H 2.102 -0.314 1.657
H 0.893 -2.373 1.383
N 1.196 -1.878 -0.857
C 0.623 -1.029 -1.398
C -0.097 0.021 -2.057
C -1.493 0.031 -2.010
C -2.187 1.053 -2.643
C -1.495 2.057 -3.313
C -0.105 2.044 -3.355
C 0.600 1.026 -2.728
H -2.014 -0.749 -1.477
H -3.266 1.066 -2.611
H -2.040 2.851 -3.803
H 0.430 2.826 -3.873
H 1.680 1.004 -2.751

23
C=C[C@@H](O)Cl and Oc1ccccc1, binding energy 39 kJ/mol
C 1.941 0.389 -0.854
C 2.175 -0.920 -0.830
C 2.561 -1.659 0.410
O 2.543 -0.944 1.569
Cl 1.407 -3.118 0.520
H 1.664 0.884 -1.773
H 2.022 0.994 0.037
H 2.102 -1.520 -1.728
H 3.531 -2.138 0.323
H 1.660 -0.555 1.676
O -0.259 -0.618 1.664
C -1.034 0.093 0.786
C -1.652 -0.513 -0.302
C -2.418 0.260 -1.168
C -2.566 1.625 -0.952
C -1.943 2.217 0.142
C -1.176 1.455 1.015
H -0.226 -1.543 1.385
H -1.524 -1.574 -0.473
H -2.899 -0.211 -2.013
H -3.163 2.221 -1.627
H -2.056 3.276 0.322
H -0.691 1.900 1.873